Reaction enthalpies from bond strengths, calculated (gas phase, 298.15 K, bond dissociation enthalpies in kJ/mol, from a machine-learned potential, ±1.8 kJ/mol):

C=C(O)CCCl + ammonia (N) → NCCl + C=C(C)O: ΔH 18.6 kJ/mol
  broken: C-C in C=C(O)CCCl 320.0, N-H in ammonia (N) 448.6
  formed: C-N in NCCl 372.5, C-H in C=C(C)O 377.5

C=C(O)CCO + hydrogen peroxide (OO) → ethylene glycol (OCCO) + C=C(O)O: ΔH -230.4 kJ/mol
  broken: C-C in C=C(O)CCO 432.7, O-O in hydrogen peroxide (OO) 209.5
  formed: C-O in ethylene glycol (OCCO) 400.5, C-O in C=C(O)O 472.1

C=C(O)CCl + hydrogen fluoride (F) → FCCl + vinyl alcohol (C=CO): ΔH 68.3 kJ/mol
  broken: C-C in C=C(O)CCl 414.5, F-H in hydrogen fluoride (F) 570.3
  formed: C-F in FCCl 459.0, C-H in vinyl alcohol (C=CO) 457.5

C=C(O)CF + chloromethane (CCl) → methanol (CO) + C=C(Cl)CF: ΔH 29.2 kJ/mol
  broken: O-C in C=C(O)CF 459.9, C-Cl in chloromethane (CCl) 349.7
  formed: O-C in methanol (CO) 384.1, C-Cl in C=C(Cl)CF 396.3

C=C(O)CS(C)(=O)=O + methane (C) → C=C(C)CS(C)(=O)=O + water (O): ΔH -12.2 kJ/mol
  broken: C-O in C=C(O)CS(C)(=O)=O 467.3, C-H in methane (C) 438.0
  formed: C-C in C=C(C)CS(C)(=O)=O 421.1, O-H in water (O) 496.4